Computed tautomers (gas phase, 298.15 K, ±0.4 kcal/mol)

tautomer A    tautomer B    ΔH (A to B) (kcal/mol)  ΔG (A to B) (kcal/mol)  B at equilibrium (%)
COC(O)=CSCSC  COC(=O)CSCSC  -21.9                   -21.7                   >99